## Conformers (computed, gas phase, atoms numbered as in the SMILES, hydrogens last, ±0.1 kcal/mol)

### C=C[C@H](N)S/C=C\CCl

| conformer | shape | energy above the lowest (kcal/mol) |
| --- | --- | --- |
| 1 | C1-C2-C3-N4 0°; C2-C3-N4-H14 -64°; C2-C3-S5-C6 63°; C3-S5-C6-C7 142°; C6-C7-C8-Cl9 -128° | 0.00 |
| 2 | C1-C2-C3-N4 -4°; C2-C3-N4-H14 178°; C2-C3-S5-C6 -168°; C3-S5-C6-C7 -137°; C6-C7-C8-Cl9 125° | 0.39 |
| 3 | C1-C2-C3-N4 -1°; C2-C3-N4-H14 -64°; C2-C3-S5-C6 62°; C3-S5-C6-C7 151°; C6-C7-C8-Cl9 96° | 0.55 |
| 4 | C1-C2-C3-N4 -6°; C2-C3-N4-H14 177°; C2-C3-S5-C6 -168°; C3-S5-C6-C7 -149°; C6-C7-C8-Cl9 -96° | 0.98 |
| 5 | C1-C2-C3-N4 9°; C2-C3-N4-H14 62°; C2-C3-S5-C6 63°; C3-S5-C6-C7 -177°; C6-C7-C8-Cl9 -108° | 1.40 |

### C=C[C@H](N)S/C=C/Cl

| conformer | shape | energy above the lowest (kcal/mol) |
| --- | --- | --- |
| 1 | C1-C2-C3-N4 -1°; C2-C3-N4-H13 178°; C2-C3-S5-C6 62°; C3-S5-C6-C7 125° | 0.00 |
| 2 | C1-C2-C3-N4 -6°; C2-C3-N4-H13 177°; C2-C3-S5-C6 -170°; C3-S5-C6-C7 -125° | 0.46 |
| 3 | C1-C2-C3-N4 -130°; C2-C3-N4-H13 -176°; C2-C3-S5-C6 -63°; C3-S5-C6-C7 -132° | 1.15 |
| 4 | C1-C2-C3-N4 11°; C2-C3-N4-H13 59°; C2-C3-S5-C6 62°; C3-S5-C6-C7 -143° | 1.21 |
| 5 | C1-C2-C3-N4 3°; C2-C3-N4-H13 -56°; C2-C3-S5-C6 -170°; C3-S5-C6-C7 141° | 1.85 |

### C=C[C@H](N)S/C=C\NC(C)=O

| conformer | shape | energy above the lowest (kcal/mol) |
| --- | --- | --- |
| 1 | C1-C2-C3-N4 8°; C2-C3-N4-H16 59°; C2-C3-S5-C6 40°; C3-S5-C6-C7 57°; C6-C7-N8-C9 179°; hydrogen bond N8-H···N4 1.96 Å | 0.00 |
| 2 | C1-C2-C3-N4 -1°; C2-C3-N4-H16 176°; C2-C3-S5-C6 65°; C3-S5-C6-C7 113°; C6-C7-N8-C9 -179° | 0.18 |
| 3 | C1-C2-C3-N4 -1°; C2-C3-N4-H16 -66°; C2-C3-S5-C6 65°; C3-S5-C6-C7 113°; C6-C7-N8-C9 -180° | 0.19 |
| 4 | C1-C2-C3-N4 0°; C2-C3-N4-H16 -66°; C2-C3-S5-C6 66°; C3-S5-C6-C7 111°; C6-C7-N8-C9 -179° | 0.23 |
| 5 | C1-C2-C3-N4 -5°; C2-C3-N4-H16 -61°; C2-C3-S5-C6 -175°; C3-S5-C6-C7 -108°; C6-C7-N8-C9 180° | 0.35 |

### C=C[C@H](N)S/C=C/Oc1ccccc1

| conformer | shape | energy above the lowest (kcal/mol) |
| --- | --- | --- |
| 1 | C1-C2-C3-N4 1°; C2-C3-N4-H19 177°; C2-C3-S5-C6 63°; C3-S5-C6-C7 109°; C6-C7-O8-C9 -155° | 0.00 |
| 2 | C1-C2-C3-N4 2°; C2-C3-N4-H19 -65°; C2-C3-S5-C6 64°; C3-S5-C6-C7 104°; C6-C7-O8-C9 -158° | 0.02 |
| 3 | C1-C2-C3-N4 3°; C2-C3-N4-H19 -63°; C2-C3-S5-C6 72°; C3-S5-C6-C7 -95°; C6-C7-O8-C9 -155° | 0.46 |
| 4 | C1-C2-C3-N4 -136°; C2-C3-N4-H19 175°; C2-C3-S5-C6 -78°; C3-S5-C6-C7 98°; C6-C7-O8-C9 -160° | 2.16 |
| 5 | C1-C2-C3-N4 -133°; C2-C3-N4-H19 -56°; C2-C3-S5-C6 -64°; C3-S5-C6-C7 -111°; C6-C7-O8-C9 -179° | 3.11 |

### C=C[C@H](N)S/C=C/[N+](=O)[O-]

| conformer | shape | energy above the lowest (kcal/mol) |
| --- | --- | --- |
| 1 | C1-C2-C3-N4 0°; C2-C3-N4-H15 178°; C2-C3-S5-C6 61°; C3-S5-C6-C7 168°; C6-C7-N8-O9 -179° | 0.00 |
| 2 | C1-C2-C3-N4 -6°; C2-C3-N4-H15 175°; C2-C3-S5-C6 -167°; C3-S5-C6-C7 -169°; C6-C7-N8-O9 -1° | 0.60 |
| 3 | C1-C2-C3-N4 -129°; C2-C3-N4-H15 -56°; C2-C3-S5-C6 -60°; C3-S5-C6-C7 -171°; C6-C7-N8-O9 -1° | 0.79 |
| 4 | C1-C2-C3-N4 -123°; C2-C3-N4-H15 173°; C2-C3-S5-C6 67°; C3-S5-C6-C7 -168°; C6-C7-N8-O9 178° | 1.35 |
| 5 | C1-C2-C3-N4 1°; C2-C3-N4-H15 -54°; C2-C3-S5-C6 -174°; C3-S5-C6-C7 171°; C6-C7-N8-O9 -179° | 1.50 |